**Computed bond lengths and angles (isolated molecules, atoms numbered as in the SMILES, hydrogens last)**

**NCc1ccc2ccc([N+](=O)[O-])nc2c1**

{"bond": "N1-C2", "length_angstrom": 1.461}
{"bond": "C2-C3", "length_angstrom": 1.505}
{"bond": "C3:C4", "length_angstrom": 1.420}
{"bond": "C4:C5", "length_angstrom": 1.368}
{"bond": "C5:C6", "length_angstrom": 1.417}
{"bond": "C6:C7", "length_angstrom": 1.412}
{"bond": "C7:C8", "length_angstrom": 1.370}
{"bond": "C8:C9", "length_angstrom": 1.406}
{"bond": "C9-N10", "length_angstrom": 1.493}
{"bond": "N10=O11", "length_angstrom": 1.213}
{"bond": "N10-O12", "length_angstrom": 1.226}
{"bond": "C9:N13", "length_angstrom": 1.295}
{"bond": "N13:C14", "length_angstrom": 1.360}
{"bond": "C14:C15", "length_angstrom": 1.416}
{"bond": "C15:C3", "length_angstrom": 1.371}
{"bond": "C14:C6", "length_angstrom": 1.417}

{"angle": "N1-C2-C3", "value_degrees": 110.4}
{"angle": "C2-C3-C4", "value_degrees": 119.3}
{"angle": "C2-C3-C15", "value_degrees": 121.2}
{"angle": "C4-C3-C15", "value_degrees": 119.6}
{"angle": "C3-C4-C5", "value_degrees": 121.0}
{"angle": "C4-C5-C6", "value_degrees": 120.3}
{"angle": "C5-C6-C7", "value_degrees": 123.2}
{"angle": "C5-C6-C14", "value_degrees": 118.9}
{"angle": "C7-C6-C14", "value_degrees": 117.9}
{"angle": "C6-C7-C8", "value_degrees": 119.7}
{"angle": "C7-C8-C9", "value_degrees": 116.5}
{"angle": "C8-C9-N10", "value_degrees": 117.7}
{"angle": "C8-C9-N13", "value_degrees": 127.0}
{"angle": "N10-C9-N13", "value_degrees": 115.4}

**Nc1ccc2ccc(-c3ccccc3)cc2n1**

{"bond": "N1-C2", "length_angstrom": 1.379}
{"bond": "C2:C3", "length_angstrom": 1.428}
{"bond": "C3:C4", "length_angstrom": 1.361}
{"bond": "C4:C5", "length_angstrom": 1.418}
{"bond": "C5:C6", "length_angstrom": 1.411}
{"bond": "C6:C7", "length_angstrom": 1.371}
{"bond": "C7:C8", "length_angstrom": 1.417}
{"bond": "C8-C9", "length_angstrom": 1.479}
{"bond": "C9:C10", "length_angstrom": 1.398}
{"bond": "C10:C11", "length_angstrom": 1.389}
{"bond": "C11:C12", "length_angstrom": 1.391}
{"bond": "C12:C13", "length_angstrom": 1.391}
{"bond": "C13:C14", "length_angstrom": 1.390}
{"bond": "C8:C15", "length_angstrom": 1.380}
{"bond": "C15:C16", "length_angstrom": 1.411}
{"bond": "C16:N17", "length_angstrom": 1.366}
{"bond": "N17:C2", "length_angstrom": 1.311}
{"bond": "C16:C5", "length_angstrom": 1.414}
{"bond": "C14:C9", "length_angstrom": 1.398}

{"angle": "N1-C2-C3", "value_degrees": 118.9}
{"angle": "N1-C2-N17", "value_degrees": 117.4}
{"angle": "C3-C2-N17", "value_degrees": 123.7}
{"angle": "C2-C3-C4", "value_degrees": 118.6}
{"angle": "C3-C4-C5", "value_degrees": 119.6}
{"angle": "C4-C5-C6", "value_degrees": 123.3}
{"angle": "C4-C5-C16", "value_degrees": 117.4}
{"angle": "C6-C5-C16", "value_degrees": 119.3}
{"angle": "C5-C6-C7", "value_degrees": 120.6}
{"angle": "C6-C7-C8", "value_degrees": 120.6}
{"angle": "C7-C8-C9", "value_degrees": 120.0}
{"angle": "C7-C8-C15", "value_degrees": 119.2}
{"angle": "C9-C8-C15", "value_degrees": 120.8}
{"angle": "C8-C9-C10", "value_degrees": 120.7}